## Computed geometry (isolated molecules, Å, at the energy minimum)

21
C7H12O2
H 1.8627 0.9518 0.1421
H -0.3723 1.6157 -0.4653
H 1.3655 -1.0371 1.5596
C -0.4476 0.9686 1.5271
H 0.7473 -0.7325 -2.1531
H 0.9491 -1.9595 0.1060
O -1.7308 0.6845 1.8620
H -3.0049 1.0836 0.2936
H 2.5857 -1.3669 0.3344
O 0.3403 1.3964 2.3194
H -3.1530 -0.5251 1.0294
H 1.2035 0.9691 -2.2598
C -2.4524 0.2364 0.7020
C -0.2221 0.6629 0.0557
C -1.3897 -0.2641 -0.2670
H 2.4318 -0.2611 -1.9598
H -1.1316 -1.2966 -0.0346
C 1.4064 0.0328 -1.7392
C 1.1950 0.1751 -0.2373
H -1.7182 -0.2119 -1.3019
C 1.5353 -1.1222 0.4869
SMILES: CC(C)[C@H]1CCOC1=O

47
C14H27NO4S
H 0.1153 2.3824 -0.6134
C -0.1087 1.3191 -0.5588
H -0.9079 -3.6258 -1.2892
O 0.6227 3.6546 1.7379
C -1.5217 1.6599 -2.6124
H -0.8815 1.3997 1.4211
H -2.1224 -4.7784 -1.8898
H 0.3925 -2.5944 0.5928
C -1.4799 -3.9465 -2.1607
H 0.8939 -1.3740 -0.5571
H 1.7896 -1.5702 2.3574
O -0.9552 -1.1151 -2.0359
H 0.5370 -0.0074 3.4133
H -2.8640 -0.5178 -1.5500
H -2.5053 1.5179 -3.0634
O 2.3861 2.9224 0.1366
H 1.8832 1.0742 3.7515
S 1.7330 2.8118 1.4058
H -0.8027 -2.0997 -3.7588
N 2.9146 3.0473 2.5375
C -0.0971 0.8413 0.8984
H -0.7809 1.1740 -3.2467
C -1.8440 -0.3887 -1.1751
H 2.6090 0.4215 0.1900
C -1.4733 1.0884 -1.2035
C -1.5965 -1.7976 -3.0704
H 0.6578 0.8092 -1.1466
H -2.3210 -1.1564 -3.5749
H 2.7755 -1.9046 0.9496
H -1.9780 -2.0049 0.2289
H -1.3073 2.7279 -2.6004
H 3.7547 3.3764 2.0838
H 3.2410 0.3783 1.8300
C 1.9535 -1.2875 1.3143
H 2.6020 3.6740 3.2651
H -2.2233 1.6039 -0.5921
H -0.6377 -0.9118 2.0224
H -2.5885 -0.4615 0.8066
O -2.3204 -2.9114 -2.6363
C 0.6935 -1.5479 0.4999
C -0.4577 -0.6591 0.9735
C -1.7765 -0.9319 0.2438
H -0.7836 -4.2659 -2.9413
C 1.2187 1.0995 1.6850
C 0.9584 0.9685 3.1889
H 0.2482 1.7254 3.5199
C 2.3551 0.1811 1.2230
SMILES: COCO[C@H]1C[C@H]2CCC[C@@](C)(S(N)(=O)=O)[C@H]2C[C@H]1C